## Conformers (calculated, gas phase, atoms numbered as in the SMILES, hydrogens last, ±0.1 kcal/mol)

### COc1csc(NC(C)=O)n1

| conformer | shape | energy above the lowest (kcal/mol) |
| --- | --- | --- |
| 1 | C1-O2-C3-C4 -1°; S5-C6-N7-C8 -1°; C6-N7-C8-C9 -178° | 0.00 |
| 2 | C1-O2-C3-C4 -179°; S5-C6-N7-C8 -1°; C6-N7-C8-C9 -180° | 0.25 |
| 3 | C1-O2-C3-C4 0°; S5-C6-N7-C8 179°; C6-N7-C8-C9 1° | 4.06 |
| 4 | C1-O2-C3-C4 -180°; S5-C6-N7-C8 180°; C6-N7-C8-C9 0° | 4.36 |
| 5 | C1-O2-C3-C4 180°; S5-C6-N7-C8 0°; C6-N7-C8-C9 0° | 4.52 |

### C[S@@](=O)/C=C/C(=O)CF

| conformer | shape | energy above the lowest (kcal/mol) |
| --- | --- | --- |
| 1 | C1-S2-C4-C5 -120°; C4-C5-C6-O7 0°; C5-C6-C8-F9 -4° | 0.00 |
| 2 | C1-S2-C4-C5 -120°; C4-C5-C6-O7 0°; C5-C6-C8-F9 179° | 0.86 |
| 3 | C1-S2-C4-C5 -119°; C4-C5-C6-O7 171°; C5-C6-C8-F9 -32° | 1.14 |
| 4 | C1-S2-C4-C5 115°; C4-C5-C6-O7 1°; C5-C6-C8-F9 -7° | 2.64 |